**Calculated tautomers (isolated molecules, 298.15 K, from a machine-learned potential, ±0.5 kcal/mol)**

tautomer A                   tautomer B                       ΔH (A to B) (kcal/mol)  ΔG (A to B) (kcal/mol)
Cc1ccc2ccc(S)nc2c1           Cc1ccc2ccc(=S)[nH]c2c1           -2.2                    -2.1
Cc1ccc2ccc(S)nc2c1           Cc1ccc2c(c1)=NC(=S)CC=2          38.2                    38.0
Cc1ccc2ccc(S)nc2c1           C=c1ccc2c(c1)NC(S)=CC=2          32.5                    32.5
Cc1ccc2ccc(S)nc2c1           C=c1ccc2c(c1)NC(=S)CC=2          27.6                    28.0
Clc1ccc2ccc(Cc3ccccc3)nc2c1  Clc1ccc2c(c1)NC(=Cc1ccccc1)C=C2  10.4                    10.1